## Reaction thermochemistry (computed, isolated molecules, 298.15 K, from a machine-learned potential, ±0.8 kcal/mol)

reaction: type | ΔH (kcal/mol)
O=[N+]([O-])C=CCc1ccccc1 + ClCl (chlorine) = O=[N+]([O-])C=CCc1ccc(Cl)cc1 + Cl (hydrogen chloride): chlorination of the aromatic ring | -28.9
O=[N+]([O-])C=CCc1ccccc1 + O (water) = O=[N+]([O-])CC(O)Cc1ccccc1: addition of water to the C=C bond | -12.6
CC(C)C=CC=C=O + [H][H] (hydrogen) = CC(C)CCC=C=O: hydrogenation of the C=C bond | -24.7
CC(C)C=CC=C=O + C (methane) = C=CC(C)C + CC=C=O: exchange of groups with methane | 8.5
NCCNc1cccc(C=O)c1 + ClCl (chlorine) = NCC(Cl)Nc1cccc(C=O)c1 + Cl (hydrogen chloride): chlorination of a saturated carbon | -35.4
NCCNc1cccc(C=O)c1 + ClCl (chlorine) = NC(Cl)CNc1cccc(C=O)c1 + Cl (hydrogen chloride): chlorination of a saturated carbon | -35.1
NC(O)(Cc1ccc(C(F)(F)F)cc1)C1CC1 + ClCl (chlorine) = NC(O)(Cc1ccc(C(F)(F)F)cc1Cl)C1CC1 + Cl (hydrogen chloride): chlorination of the aromatic ring | -28.8
NC(O)(Cc1ccc(C(F)(F)F)cc1)C1CC1 + [H][H] (hydrogen) = CC(C)C(N)(O)Cc1ccc(C(F)(F)F)cc1: opening of the three-membered ring with hydrogen | -35.6